**Reaction enthalpies from bond strengths (calculated, isolated molecules, 298.15 K, bond dissociation enthalpies in kJ/mol, from a machine-learned potential, ±3 kJ/mol)**

CC(=O)Oc1nc2ccc(F)cc2[nH]1 + BrBr → Fc1ccc2nc(Br)[nH]c2c1 + CC(=O)OBr: ΔH 110 kJ/mol
  broken: C-O in CC(=O)Oc1nc2ccc(F)cc2[nH]1 445, Br-Br in BrBr 192
  formed: C-Br in Fc1ccc2nc(Br)[nH]c2c1 349, O-Br in CC(=O)OBr 178

CC(=O)c1ccc2nc(C)[nH]c2c1 + CCl → Cc1ccc2nc(C)[nH]c2c1 + CC(=O)Cl: ΔH -17 kJ/mol
  broken: C-C in CC(=O)c1ccc2nc(C)[nH]c2c1 416, C-Cl in CCl 350
  formed: C-C in Cc1ccc2nc(C)[nH]c2c1 431, C-Cl in CC(=O)Cl 352

CC(=O)c1ccc2nc(CN)[nH]c2c1 + N → CC(=O)c1ccc2nc(N)[nH]c2c1 + CN: ΔH 25 kJ/mol
  broken: C-C in CC(=O)c1ccc2nc(CN)[nH]c2c1 435, N-H in N 449
  formed: C-N in CC(=O)c1ccc2nc(N)[nH]c2c1 471, C-H in CN 388